# Bond lengths and angles (computed, isolated molecules, atoms numbered as in the SMILES, hydrogens last)

## CO[C@@H](O)C(=O)OCC(N)=O

bond	length (Å)
C1-O2	1.422
O2-C3	1.407
C3-O4	1.380
C3-C5	1.523
C5=O6	1.201
C5-O7	1.334
O7-C8	1.433
C8-C9	1.520
C9-N10	1.350
C9=O11	1.215
C1-H12	1.085
C1-H13	1.088
C1-H14	1.092
C3-H15	1.093
O4-H16	0.966
C8-H17	1.086
C8-H18	1.085
N10-H19	1.003
N10-H20	1.006

angle	value (degrees)
C1-O2-C3	112.2
O2-C3-O4	113.7
O2-C3-C5	102.9
O4-C3-C5	110.4
C3-C5-O6	122.7
C3-C5-O7	111.0
O6-C5-O7	126.2
C5-O7-C8	116.0
O7-C8-C9	112.4
C8-C9-N10	116.5
C8-C9-O11	118.9
N10-C9-O11	124.6

## CO[C@@H](O)C(=O)OCCO

bond	length (Å)
C1-O2	1.420
O2-C3	1.398
C3-O4	1.384
C3-C5	1.525
C5=O6	1.204
C5-O7	1.328
O7-C8	1.443
C8-C9	1.506
C9-O10	1.411
C1-H11	1.093
C1-H12	1.085
C1-H13	1.089
C3-H14	1.094
O4-H15	0.966
C8-H16	1.087
C8-H17	1.089
C9-H18	1.088
C9-H19	1.094
O10-H20	0.960

angle	value (degrees)
C1-O2-C3	112.0
O2-C3-O4	113.8
O2-C3-C5	104.7
O4-C3-C5	109.8
C3-C5-O6	122.6
C3-C5-O7	112.0
O6-C5-O7	125.4
C5-O7-C8	115.9
O7-C8-C9	105.7
C8-C9-O10	111.8

## CO[C@@H](O)C(=O)OCN

bond	length (Å)
C1-O2	1.419
O2-C3	1.398
C3-O4	1.386
C3-C5	1.525
C5=O6	1.207
C5-O7	1.323
O7-C8	1.468
C8-N9	1.410
C1-H10	1.093
C1-H11	1.085
C1-H12	1.089
C3-H13	1.093
O4-H14	0.966
C8-H15	1.086
C8-H16	1.086
N9-H17	1.009
N9-H18	1.008

angle	value (degrees)
C1-O2-C3	112.1
O2-C3-O4	113.6
O2-C3-C5	104.7
O4-C3-C5	109.6
C3-C5-O6	121.9
C3-C5-O7	112.7
O6-C5-O7	125.4
C5-O7-C8	114.9
O7-C8-N9	110.7

## CO[C@@H](O)C(=O)OCO

bond	length (Å)
C1-O2	1.420
O2-C3	1.397
C3-O4	1.385
C3-C5	1.523
C5=O6	1.209
C5-O7	1.325
O7-C8	1.448
C8-O9	1.376
C1-H10	1.089
C1-H11	1.085
C1-H12	1.093
C3-H13	1.093
O4-H14	0.965
C8-H15	1.089
C8-H16	1.082
O9-H17	0.962

angle	value (degrees)
C1-O2-C3	112.2
O2-C3-O4	113.7
O2-C3-C5	104.2
O4-C3-C5	110.0
C3-C5-O6	122.1
C3-C5-O7	113.0
O6-C5-O7	125.0
C5-O7-C8	113.8
O7-C8-O9	112.3